**Vibrations of NC[C@@H]1CCC[C@H]1OC(F)(F)F, C7H12F3NO (calculated, isolated molecules, harmonic)**

Harmonic vibrations (cm^-1): 34, 39, 73, 85, 111, 204, 215, 230, 265, 332, 373, 432, 462, 512, 612, 635, 662, 682, 747, 782, 829, 853, 881, 909, 914, 924, 987, 1016, 1038, 1070, 1082, 1107, 1116, 1148, 1177, 1221, 1231, 1248, 1267, 1290, 1298, 1322, 1327, 1331, 1349, 1366, 1381, 1423, 1434, 1486, 1496, 1520, 1525, 1660, 2990, 3056, 3061, 3067, 3078, 3079, 3102, 3118, 3133, 3138, 3502, 3590
Zero-point energy: 5.370 eV
Entropy at 298.15 K (vibrations below 60 cm^-1 counted as 60): 453.9 J/(mol K)
Rotational constants (GHz): 1.368, 0.652, 0.543